**Computed electron affinities of radicals (isolated molecules, 298.15 K, machine-learned potential, ±2 kJ/mol)**

radical: anion, electron affinity (kJ/mol)
- COC(=N)C[CH]C(C)=O: COC(=N)C[CH-]C(C)=O, 205
- [CH2]C(=O)CCC(=N)OC: [CH2-]C(=O)CCC(=N)OC, 214
- COC(=N)C[S]: COC(=N)C[S-], 239
- COC(=O)C(=N)[CH]C=O: COC(=O)C(=N)[CH-]C=O, 259